# Computed proton affinities (gas phase, 298.15 K, ±1.8 kJ/mol)

## CC(C)CSCCO

ion formed: atom | proton affinity (kJ/mol)
CC(C)C[SH+]CCO: S | 870

## CC(C)CSCCl

CC(C)C[SH+]CCl: S | 820

## CC(C)CSCF

CC(C)C[SH+]CF: S | 811

## CC(C)CSCN

CC(C)CSC[NH3+]: N | 904
CC(C)C[SH+]CN: S | 863